Calculated positions (Å), a relaxed molecule. Atoms in the order of the SMILES, hydrogens last

N#Cc1ccc(/C=C\C(=O)OCO)cc1

Bonds of each atom but hydrogen, with their lengths:
N1: C2 1.158
C2: N1 1.158, C3 1.435
C3: C2 1.435, C4 1.396, C15 1.396
C4: C3 1.396, C5 1.386, H16 1.080
C5: C4 1.386, C6 1.396, H17 1.077
C6: C5 1.396, C7 1.470, C14 1.398
C7: C6 1.470, C8 1.342, H18 1.086
C8: C7 1.342, C9 1.477, H19 1.080
C9: C8 1.477, O10 1.211, O11 1.344
O10: C9 1.211
O11: C9 1.344, C12 1.441
C12: O11 1.441, O13 1.378, H20 1.082, H21 1.089
O13: C12 1.378, H22 0.962
C14: C6 1.398, C15 1.386, H23 1.082
C15: C3 1.396, C14 1.386, H24 1.079

Angles: N1–C2–C3 180°, C2–C3–C4 120°, C2–C3–C15 120°, C4–C3–C15 120°, C3–C4–C5 120°, C4–C5–C6 121°, C5–C6–C7 123°, C5–C6–C14 119°, C7–C6–C14 118°, C6–C7–C8 131°, C7–C8–C9 127°, C8–C9–O10 127°, C8–C9–O11 110°, O10–C9–O11 123°, C9–O11–C12 114°, O11–C12–O13 112°, C6–C14–C15 121°, C3–C15–C14 119°

atom	x (Å)	y (Å)	z (Å)
N1	0.395	5.200	-2.553
C2	0.058	4.184	-2.112
C3	-0.360	2.924	-1.568
C4	0.484	1.815	-1.650
C5	0.081	0.599	-1.122
C6	-1.169	0.470	-0.513
C7	-1.676	-0.802	0.022
C8	-1.048	-1.789	0.679
C9	0.353	-1.797	1.148
O10	1.125	-0.864	1.152
O11	0.675	-3.013	1.620
C12	2.010	-3.095	2.156
O13	2.976	-2.948	1.184
C14	-2.018	1.580	-0.468
C15	-1.618	2.807	-0.974
H16	1.448	1.911	-2.127
H17	0.737	-0.253	-1.190
H18	-2.738	-0.956	-0.143
H19	-1.613	-2.668	0.951
H20	2.080	-4.098	2.556
H21	2.093	-2.344	2.940
H22	2.998	-2.013	0.957
H23	-2.998	1.482	-0.021
H24	-2.271	3.665	-0.923